Reaction energies (calculated, isolated molecules, 298.15 K, ±0.6 kcal/mol):

reaction: type; heat of reaction (kcal/mol)
- CNc1ncc[nH]1 + ClCl ⇌ CNc1ncc(Cl)[nH]1 + Cl: chlorination of the aromatic ring; -26.2
- CNc1ncc[nH]1 + ClCl ⇌ ClCNc1ncc[nH]1 + Cl: chlorination of a saturated carbon; -32.0
- CNc1ncc[nH]1 + ClCl ⇌ CNc1nc(Cl)c[nH]1 + Cl: chlorination of the aromatic ring; -28.1
- CNc1ncc[nH]1 + O[N+](=O)[O-] ⇌ CNc1ncc([N+](=O)[O-])[nH]1 + O: nitration of the aromatic ring with nitric acid; -30.9
- CNc1ncc[nH]1 + O[N+](=O)[O-] ⇌ CNc1nc([N+](=O)[O-])c[nH]1 + O: nitration of the aromatic ring with nitric acid; -29.6
- CNc1ncccn1 + O[N+](=O)[O-] ⇌ CNc1ncc([N+](=O)[O-])cn1 + O: nitration of the aromatic ring with nitric acid; -29.4
- CNc1ncccn1 + O[N+](=O)[O-] ⇌ CNc1nccc([N+](=O)[O-])n1 + O: nitration of the aromatic ring with nitric acid; -28.4
- CNc1ncccn1 + ClCl ⇌ CNc1nccc(Cl)n1 + Cl: chlorination of the aromatic ring; -31.6
- CNc1ncccn1 + ClCl ⇌ CNc1ncc(Cl)cn1 + Cl: chlorination of the aromatic ring; -27.3
- CNc1ncccn1 + ClCl ⇌ ClCNc1ncccn1 + Cl: chlorination of a saturated carbon; -31.2
- CNc1ncco1 + O[N+](=O)[O-] ⇌ CNc1nc([N+](=O)[O-])co1 + O: nitration of the aromatic ring with nitric acid; -26.4
- CNc1ncco1 + ClCl ⇌ CNc1ncc(Cl)o1 + Cl: chlorination of the aromatic ring; -25.3
- CNc1ncco1 + ClCl ⇌ ClCNc1ncco1 + Cl: chlorination of a saturated carbon; -30.6
- CNc1ncco1 + ClCl ⇌ CNc1nc(Cl)co1 + Cl: chlorination of the aromatic ring; -27.1
- CNc1ncco1 + O[N+](=O)[O-] ⇌ CNc1ncc([N+](=O)[O-])o1 + O: nitration of the aromatic ring with nitric acid; -25.3
- CNc1ncn(C=O)n1 + ClCl ⇌ O=Cn1cnc(NCCl)n1 + Cl: chlorination of a saturated carbon; -30.6
- CNc1ncn(C=O)n1 + O ⇌ CNc1ncn(C(O)O)n1: hydration of the carbonyl group; -0.8
- CNc1ncn(C=O)n1 + NO ⇌ CNc1ncn(C=NO)n1 + O: oxime formation; -5.2
- CNc1ncn(C=O)n1 + C#N ⇌ CNc1ncn(C(O)C#N)n1: addition of hydrogen cyanide to the carbonyl group; -1.9
- CNc1ncn(C=O)n1 + CN ⇌ CN=Cn1cnc(NC)n1 + O: imine formation with methylamine; -0.9
- CNc1ncn(C=O)n1 + CO ⇌ CNc1ncn(C(O)OC)n1: addition of methanol to the carbonyl group; -5.3
- CNc1ncn(C=O)n1 + ClCl ⇌ CNc1nc(Cl)n(C=O)n1 + Cl: chlorination of the aromatic ring; -23.8
- CNc1ncn(C=O)n1 + OO ⇌ CNc1ncn(C(=O)O)n1 + O: oxidation of the C(=O)-H group with hydrogen peroxide; -83.9
- CNc1ncn[nH]1 + ClCl ⇌ ClCNc1ncn[nH]1 + Cl: chlorination of a saturated carbon; -31.1
- CNc1ncn[nH]1 + O[N+](=O)[O-] ⇌ CNc1nc([N+](=O)[O-])n[nH]1 + O: nitration of the aromatic ring with nitric acid; -23.3
- CNc1ncn[nH]1 + ClCl ⇌ CNc1nc(Cl)n[nH]1 + Cl: chlorination of the aromatic ring; -27.4
- CNc1ncns1 + ClCl ⇌ ClCNc1ncns1 + Cl: chlorination of a saturated carbon; -29.5
- CNc1ncns1 + ClCl ⇌ CNc1nc(Cl)ns1 + Cl: chlorination of the aromatic ring; -28.2
- CNc1ncns1 + O[N+](=O)[O-] ⇌ CNc1nc([N+](=O)[O-])ns1 + O: nitration of the aromatic ring with nitric acid; -22.8